Effects of one substituent, calculated (gas phase, 298.15 K, ±3 kJ/mol):

**Bond dissociation enthalpy**

substituent	molecule	product	bond dissociation enthalpy (kJ/mol)
benzyl	Oc1cccc2cc(Cc3ccccc3)[nH]c12	Oc1cc[c]c2cc(Cc3ccccc3)[nH]c12 + [H]	476.6
hydroxy	Oc1cc2cccc(O)c2[nH]1	Oc1cc2[c]ccc(O)c2[nH]1 + [H]	477.0
hydroxymethyl	OCc1cc2cccc(O)c2[nH]1	OCc1cc2[c]ccc(O)c2[nH]1 + [H]	476.8
cyclopropyl	Oc1cccc2cc(C3CC3)[nH]c12	Oc1cc[c]c2cc(C3CC3)[nH]c12 + [H]	476.6
mercapto	Oc1cccc2cc(S)[nH]c12	Oc1cc[c]c2cc(S)[nH]c12 + [H]	477.7
methoxycarbonyl	COC(=O)c1cc2cccc(O)c2[nH]1	COC(=O)c1cc2[c]ccc(O)c2[nH]1 + [H]	477.9
methyl	Cc1cc2cccc(O)c2[nH]1	Cc1cc2[c]ccc(O)c2[nH]1 + [H]	476.6
H	Oc1cccc2cc[nH]c12	Oc1cc[c]c2cc[nH]c12 + [H]	476.8
isopropyl	CC(C)c1cc2cccc(O)c2[nH]1	CC(C)c1cc2[c]ccc(O)c2[nH]1 + [H]	476.3
tert-butyl	CC(C)(C)c1cc2cccc(O)c2[nH]1	CC(C)(C)c1cc2[c]ccc(O)c2[nH]1 + [H]	476.4
acetamido	CC(=O)Nc1cc2cccc(O)c2[nH]1	CC(=O)Nc1cc2[c]ccc(O)c2[nH]1 + [H]	476.8
trifluoromethyl	Oc1cccc2cc(C(F)(F)F)[nH]c12	Oc1cc[c]c2cc(C(F)(F)F)[nH]c12 + [H]	476.2
bromo	Oc1cccc2cc(Br)[nH]c12	Oc1cc[c]c2cc(Br)[nH]c12 + [H]	478.1
ethynyl	C#Cc1cc2cccc(O)c2[nH]1	C#Cc1cc2[c]ccc(O)c2[nH]1 + [H]	477.8
phenyl	Oc1cccc2cc(-c3ccccc3)[nH]c12	Oc1cc[c]c2cc(-c3ccccc3)[nH]c12 + [H]	477.2
dimethylamino	CN(C)c1cc2cccc(O)c2[nH]1	CN(C)c1cc2[c]ccc(O)c2[nH]1 + [H]	476.5
amino	Nc1cc2cccc(O)c2[nH]1	Nc1cc2[c]ccc(O)c2[nH]1 + [H]	476.6
nitro	O=[N+]([O-])c1cc2cccc(O)c2[nH]1	O=[N+]([O-])c1cc2[c]ccc(O)c2[nH]1 + [H]	479.8
carboxy	O=C(O)c1cc2cccc(O)c2[nH]1	O=C(O)c1cc2[c]ccc(O)c2[nH]1 + [H]	478.3
vinyl	C=Cc1cc2cccc(O)c2[nH]1	C=Cc1cc2[c]ccc(O)c2[nH]1 + [H]	477.2
acetyl	CC(=O)c1cc2cccc(O)c2[nH]1	CC(=O)c1cc2[c]ccc(O)c2[nH]1 + [H]	477.8
ethyl	CCc1cc2cccc(O)c2[nH]1	CCc1cc2[c]ccc(O)c2[nH]1 + [H]	476.5
cyano	N#Cc1cc2cccc(O)c2[nH]1	N#Cc1cc2[c]ccc(O)c2[nH]1 + [H]	479.2
chloro	Oc1cccc2cc(Cl)[nH]c12	Oc1cc[c]c2cc(Cl)[nH]c12 + [H]	478.1
formyl	O=Cc1cc2cccc(O)c2[nH]1	O=Cc1cc2[c]ccc(O)c2[nH]1 + [H]	478.3
methylthio	CSc1cc2cccc(O)c2[nH]1	CSc1cc2[c]ccc(O)c2[nH]1 + [H]	477.4
methylsulfonyl	CS(=O)(=O)c1cc2cccc(O)c2[nH]1	CS(=O)(=O)c1cc2[c]ccc(O)c2[nH]1 + [H]	479.1
fluoro	Oc1cccc2cc(F)[nH]c12	Oc1cc[c]c2cc(F)[nH]c12 + [H]	477.9
methoxy	COc1cc2cccc(O)c2[nH]1	COc1cc2[c]ccc(O)c2[nH]1 + [H]	476.9
aminomethyl	NCc1cc2cccc(O)c2[nH]1	NCc1cc2[c]ccc(O)c2[nH]1 + [H]	476.3
acetoxy	CC(=O)Oc1cc2cccc(O)c2[nH]1	CC(=O)Oc1cc2[c]ccc(O)c2[nH]1 + [H]	477.4

substituent	molecule	product	bond dissociation enthalpy (kJ/mol)
aminomethyl	NCc1ccc2nc(CN)[nH]c2c1	NCC1=Nc2ccc(CN)cc2[N]1 + [H]	415.0
phenyl	NCc1ccc2nc(-c3ccccc3)[nH]c2c1	NCc1ccc2c(c1)[N]C(c1ccccc1)=N2 + [H]	394.2
tert-butyl	CC(C)(C)c1nc2ccc(CN)cc2[nH]1	CC(C)(C)C1=Nc2ccc(CN)cc2[N]1 + [H]	405.9
benzyl	NCc1ccc2nc(Cc3ccccc3)[nH]c2c1	NCc1ccc2c(c1)[N]C(Cc1ccccc1)=N2 + [H]	412.0
methylsulfonyl	CS(=O)(=O)c1nc2ccc(CN)cc2[nH]1	CS(=O)(=O)C1=Nc2ccc(CN)cc2[N]1 + [H]	428.3
vinyl	C=Cc1nc2ccc(CN)cc2[nH]1	C=CC1=Nc2ccc(CN)cc2[N]1 + [H]	398.0
hydroxy	NCc1ccc2nc(O)[nH]c2c1	NCc1ccc2c(c1)[N]C(O)=N2 + [H]	389.1
amino	NCc1ccc2nc(N)[nH]c2c1	NCc1ccc2c(c1)[N]C(N)=N2 + [H]	360.2
methoxy	COc1nc2ccc(CN)cc2[nH]1	COC1=Nc2ccc(CN)cc2[N]1 + [H]	388.6
isopropyl	CC(C)c1nc2ccc(CN)cc2[nH]1	CC(C)C1=Nc2ccc(CN)cc2[N]1 + [H]	407.2
ethynyl	C#Cc1nc2ccc(CN)cc2[nH]1	C#CC1=Nc2ccc(CN)cc2[N]1 + [H]	412.9
methoxycarbonyl	COC(=O)c1nc2ccc(CN)cc2[nH]1	COC(=O)C1=Nc2ccc(CN)cc2[N]1 + [H]	433.0
chloro	NCc1ccc2nc(Cl)[nH]c2c1	NCc1ccc2c(c1)[N]C(Cl)=N2 + [H]	403.9
acetoxy	CC(=O)Oc1nc2ccc(CN)cc2[nH]1	CC(=O)OC1=Nc2ccc(CN)cc2[N]1 + [H]	410.0
mercapto	NCc1ccc2nc(S)[nH]c2c1	NCc1ccc2c(c1)[N]C(S)=N2 + [H]	386.8
formyl	NCc1ccc2nc(C=O)[nH]c2c1	NCc1ccc2c(c1)[N]C(C=O)=N2 + [H]	434.4
trifluoromethyl	NCc1ccc2nc(C(F)(F)F)[nH]c2c1	NCc1ccc2c(c1)[N]C(C(F)(F)F)=N2 + [H]	415.0
acetyl	CC(=O)c1nc2ccc(CN)cc2[nH]1	CC(=O)C1=Nc2ccc(CN)cc2[N]1 + [H]	438.0
H	NCc1ccc2nc[nH]c2c1	NCc1ccc2c(c1)[N]C=N2 + [H]	414.1
cyclopropyl	NCc1ccc2nc(C3CC3)[nH]c2c1	NCc1ccc2c(c1)[N]C(C1CC1)=N2 + [H]	398.8
fluoro	NCc1ccc2nc(F)[nH]c2c1	NCc1ccc2c(c1)[N]C(F)=N2 + [H]	396.9
carboxy	NCc1ccc2nc(C(=O)O)[nH]c2c1	NCc1ccc2c(c1)[N]C(C(=O)O)=N2 + [H]	440.6
methylthio	CSc1nc2ccc(CN)cc2[nH]1	CSC1=Nc2ccc(CN)cc2[N]1 + [H]	385.5
methyl	Cc1nc2ccc(CN)cc2[nH]1	CC1=Nc2ccc(CN)cc2[N]1 + [H]	409.0
carbamoyl	NCc1ccc2nc(C(N)=O)[nH]c2c1	NCc1ccc2c(c1)[N]C(C(N)=O)=N2 + [H]	441.8
hydroxymethyl	NCc1ccc2nc(CO)[nH]c2c1	NCc1ccc2c(c1)[N]C(CO)=N2 + [H]	409.4
nitro	NCc1ccc2nc([N+](=O)[O-])[nH]c2c1	NCc1ccc2c(c1)[N]C([N+](=O)[O-])=N2 + [H]	426.0
ethyl	CCc1nc2ccc(CN)cc2[nH]1	CCC1=Nc2ccc(CN)cc2[N]1 + [H]	408.5
dimethylamino	CN(C)c1nc2ccc(CN)cc2[nH]1	CN(C)C1=Nc2ccc(CN)cc2[N]1 + [H]	344.7
bromo	NCc1ccc2nc(Br)[nH]c2c1	NCc1ccc2c(c1)[N]C(Br)=N2 + [H]	407.6
cyano	N#Cc1nc2ccc(CN)cc2[nH]1	N#CC1=Nc2ccc(CN)cc2[N]1 + [H]	417.3
acetamido	CC(=O)Nc1nc2ccc(CN)cc2[nH]1	CC(=O)NC1=Nc2ccc(CN)cc2[N]1 + [H]	395.7

**Proton affinity**

substituent	molecule	product	proton affinity (kJ/mol)
isopropyl	CC(C)c1cc(Cc2ccccc2)[nH]n1	CC(C)c1cc(Cc2ccccc2)[nH][nH+]1	956.6
cyclopropyl	c1ccc(Cc2cc(C3CC3)n[nH]2)cc1	c1ccc(Cc2cc(C3CC3)[nH+][nH]2)cc1	957.9
H	c1ccc(Cc2ccn[nH]2)cc1	c1ccc(Cc2cc[nH+][nH]2)cc1	933.8
hydroxy	Oc1cc(Cc2ccccc2)[nH]n1	Oc1cc(Cc2ccccc2)[nH][nH+]1	930.5
methoxy	COc1cc(Cc2ccccc2)[nH]n1	COc1cc(Cc2ccccc2)[nH][nH+]1	946.3
acetamido	CC(=O)Nc1cc(Cc2ccccc2)[nH]n1	CC(=O)Nc1cc(Cc2ccccc2)[nH][nH+]1	965.8
acetyl	CC(=O)c1cc(Cc2ccccc2)[nH]n1	CC(=O)c1cc(Cc2ccccc2)[nH][nH+]1	921.4
bromo	Brc1cc(Cc2ccccc2)[nH]n1	Brc1cc(Cc2ccccc2)[nH][nH+]1	914.8
mercapto	Sc1cc(Cc2ccccc2)[nH]n1	Sc1cc(Cc2ccccc2)[nH][nH+]1	928.7
methylsulfonyl	CS(=O)(=O)c1cc(Cc2ccccc2)[nH]n1	CS(=O)(=O)c1cc(Cc2ccccc2)[nH][nH+]1	899.5
aminomethyl	NCc1cc(Cc2ccccc2)[nH]n1	NCc1cc(Cc2ccccc2)[nH][nH+]1	972.6
phenyl	c1ccc(Cc2cc(-c3ccccc3)n[nH]2)cc1	c1ccc(Cc2cc(-c3ccccc3)[nH+][nH]2)cc1	952.1
hydroxymethyl	OCc1cc(Cc2ccccc2)[nH]n1	OCc1cc(Cc2ccccc2)[nH][nH+]1	954.9
carboxy	O=C(O)c1cc(Cc2ccccc2)[nH]n1	O=C(O)c1cc(Cc2ccccc2)[nH][nH+]1	913.8
tert-butyl	CC(C)(C)c1cc(Cc2ccccc2)[nH]n1	CC(C)(C)c1cc(Cc2ccccc2)[nH][nH+]1	961.6
vinyl	C=Cc1cc(Cc2ccccc2)[nH]n1	C=Cc1cc(Cc2ccccc2)[nH][nH+]1	943.1
ethynyl	C#Cc1cc(Cc2ccccc2)[nH]n1	C#Cc1cc(Cc2ccccc2)[nH][nH+]1	929.1
fluoro	Fc1cc(Cc2ccccc2)[nH]n1	Fc1cc(Cc2ccccc2)[nH][nH+]1	899.8
methoxycarbonyl	COC(=O)c1cc(Cc2ccccc2)[nH]n1	COC(=O)c1cc(Cc2ccccc2)[nH][nH+]1	932.3
dimethylamino	CN(C)c1cc(Cc2ccccc2)[nH]n1	CN(C)c1cc(Cc2ccccc2)[nH][nH+]1	975.7
carbamoyl	NC(=O)c1cc(Cc2ccccc2)[nH]n1	NC(=O)c1cc(Cc2ccccc2)[nH][nH+]1	919.3
nitro	O=[N+]([O-])c1cc(Cc2ccccc2)[nH]n1	O=[N+]([O-])c1cc(Cc2ccccc2)[nH][nH+]1	870.8
chloro	Clc1cc(Cc2ccccc2)[nH]n1	Clc1cc(Cc2ccccc2)[nH][nH+]1	911.2
trifluoromethyl	FC(F)(F)c1cc(Cc2ccccc2)[nH]n1	FC(F)(F)c1cc(Cc2ccccc2)[nH][nH+]1	889.7
formyl	O=Cc1cc(Cc2ccccc2)[nH]n1	O=Cc1cc(Cc2ccccc2)[nH][nH+]1	904.8
methylthio	CSc1cc(Cc2ccccc2)[nH]n1	CSc1cc(Cc2ccccc2)[nH][nH+]1	943.4
methyl	Cc1cc(Cc2ccccc2)[nH]n1	Cc1cc(Cc2ccccc2)[nH][nH+]1	950.4
cyano	N#Cc1cc(Cc2ccccc2)[nH]n1	N#Cc1cc(Cc2ccccc2)[nH][nH+]1	872.8
ethyl	CCc1cc(Cc2ccccc2)[nH]n1	CCc1cc(Cc2ccccc2)[nH][nH+]1	954.0
amino	Nc1cc(Cc2ccccc2)[nH]n1	Nc1cc(Cc2ccccc2)[nH][nH+]1	956.5
acetoxy	CC(=O)Oc1cc(Cc2ccccc2)[nH]n1	CC(=O)Oc1cc(Cc2ccccc2)[nH][nH+]1	949.9